# Calculated reaction enthalpies from bond strengths (gas phase, 298.15 K, bond dissociation enthalpies in kJ/mol, ±3 kJ/mol)

Cc1ccc(C2CCC=CC2CN)cc1 + hydrogen sulfide (S) -> NCS + Cc1ccc(C2CC=CCC2)cc1: ΔH 21 kJ/mol
  broken: C-C in Cc1ccc(C2CCC=CC2CN)cc1 281, S-H in hydrogen sulfide (S) 380
  formed: C-S in NCS 289, C-H in Cc1ccc(C2CC=CCC2)cc1 351